# Torsional profiles, calculated (gas phase, the rest relaxed at each angle, atoms numbered as in the SMILES, hydrogens last, ±0.4 kJ/mol)

## Clc1ccc([C@@H]2C=N2)cc1

C4-C5-C6-C7 angle (degrees)  torsional energy (kJ/mol)
-120                         3.1
-60                          12.3
0                            2.0
60                           3.0
120                          12.3
180                          2.0

## CCc1ccc(Cl)cc1

C1-C2-C3-C4 angle (degrees)  torsional energy (kJ/mol)
-120                         1.3
-60                          1.3
0                            3.2
60                           1.3
120                          1.3
180                          3.2

## CC[C@@H](Br)c1ccc(Cl)cc1

C1-C2-C3-Br4 angle (degrees)  torsional energy (kJ/mol)
-120                          24.9
-60                           4.8
0                             25.2
60                            0.7
120                           17.1
180                           0.0